## Conformers, computed (gas phase, atoms numbered as in the SMILES, hydrogens last, ±0.1 kcal/mol)

### C[C@H](C=O)c1ccc(C(F)(F)F)cc1

conformer	shape	energy above the lowest (kcal/mol)
1	C1-C2-C3-O4 -4°; C1-C2-C5-C6 -114°; C7-C8-C9-F10 -152°	0.00
2	C1-C2-C3-O4 117°; C1-C2-C5-C6 -155°; C7-C8-C9-F10 -89°	0.99

### COC(=O)c1ccccc1[C@H](C)c1ncno1

conformer	shape	energy above the lowest (kcal/mol)
1	C1-O2-C3-O4 1°; O2-C3-C5-C6 24°; C9-C10-C11-C12 84°; C10-C11-C13-N14 -84°	0.00
2	C1-O2-C3-O4 0°; O2-C3-C5-C6 -26°; C9-C10-C11-C12 -96°; C10-C11-C13-N14 -30°	0.58
3	C1-O2-C3-O4 1°; O2-C3-C5-C6 -149°; C9-C10-C11-C12 78°; C10-C11-C13-N14 98°	0.82
4	C1-O2-C3-O4 2°; O2-C3-C5-C6 -148°; C9-C10-C11-C12 79°; C10-C11-C13-N14 -90°	1.49

### C[C@]1(/C=C\c2cc3cccc(C(F)F)c3cn2)CCc2ncsc21

conformer	shape	energy above the lowest (kcal/mol)
1	C1-C2-C3-C4 155°; C3-C4-C5-C6 -145°; C10-C11-C12-F13 -120°	0.00
2	C1-C2-C3-C4 148°; C3-C4-C5-C6 44°; C10-C11-C12-F13 -5°	0.16
3	C1-C2-C3-C4 -81°; C3-C4-C5-C6 -161°; C10-C11-C12-F13 -120°	1.07
4	C1-C2-C3-C4 162°; C3-C4-C5-C6 -116°; C10-C11-C12-F13 -120°	1.10
5	C1-C2-C3-C4 -63°; C3-C4-C5-C6 173°; C10-C11-C12-F13 121°	1.32

### CC(C)(C)/N=C/C=C/S(C)(=O)=O

conformer	shape	energy above the lowest (kcal/mol)
1	C1-C2-N5-C6 -121°; N5-C6-C7-C8 180°; C7-C8-S9-C10 114°	0.00
2	C1-C2-N5-C6 -53°; N5-C6-C7-C8 180°; C7-C8-S9-C10 113°	1.17
3	C1-C2-N5-C6 -54°; N5-C6-C7-C8 -179°; C7-C8-S9-C10 -111°	1.17
4	C1-C2-N5-C6 -57°; N5-C6-C7-C8 9°; C7-C8-S9-C10 117°	2.75

### CC(C)(C)/N=C/C=C\S(C)(=O)=O

conformer	shape	energy above the lowest (kcal/mol)
1	C1-C2-N5-C6 -72°; N5-C6-C7-C8 -180°; C7-C8-S9-C10 -106°	0.00
2	C1-C2-N5-C6 -62°; N5-C6-C7-C8 -180°; C7-C8-S9-C10 -180°	1.40
3	C1-C2-N5-C6 -121°; N5-C6-C7-C8 54°; C7-C8-S9-C10 -85°	1.73
4	C1-C2-N5-C6 0°; N5-C6-C7-C8 41°; C7-C8-S9-C10 149°	5.31

### C/N=C\Cc1cccs1

conformer	shape	energy above the lowest (kcal/mol)
1	N2-C3-C4-C5 87°; C3-C4-C5-C6 -15°	0.00
2	N2-C3-C4-C5 -115°; C3-C4-C5-C6 -108°	0.35
3	N2-C3-C4-C5 113°; C3-C4-C5-C6 -74°	0.69